Effects of one substituent (computed, gas phase)

**Length of the C:O bond**

| substituent | molecule | length of the C:O bond (Å) |
| --- | --- | --- |
| vinyl | C=Cc1cc(OC(C)=O)no1 | 1.347 |
| cyclopropyl | CC(=O)Oc1cc(C2CC2)on1 | 1.344 |
| isopropyl | CC(=O)Oc1cc(C(C)C)on1 | 1.348 |
| benzyl | CC(=O)Oc1cc(Cc2ccccc2)on1 | 1.347 |
| bromo | CC(=O)Oc1cc(Br)on1 | 1.335 |
| methoxycarbonyl | COC(=O)c1cc(OC(C)=O)no1 | 1.344 |
| acetamido | CC(=O)Nc1cc(OC(C)=O)no1 | 1.339 |
| carboxy | CC(=O)Oc1cc(C(=O)O)on1 | 1.342 |
| ethynyl | C#Cc1cc(OC(C)=O)no1 | 1.349 |
| H | CC(=O)Oc1ccon1 | 1.340 |
| difluoromethyl | CC(=O)Oc1cc(C(F)F)on1 | 1.342 |
| acetoxy | CC(=O)Oc1cc(OC(C)=O)on1 | 1.335 |
| methoxy | COc1cc(OC(C)=O)no1 | 1.330 |

**Length of the N-S bond**

| substituent | molecule | length of the N-S bond (Å) |
| --- | --- | --- |
| acetamido | CCCS(=O)(=O)NCNC(C)=O | 1.641 |
| tert-butyl | CCCS(=O)(=O)NCC(C)(C)C | 1.639 |
| carbamoyl | CCCS(=O)(=O)NCC(N)=O | 1.630 |
| benzyl | CCCS(=O)(=O)NCCc1ccccc1 | 1.639 |
| vinyl | C=CCNS(=O)(=O)CCC | 1.640 |
| formyl | CCCS(=O)(=O)NCC=O | 1.640 |
| amino | CCCS(=O)(=O)NCN | 1.638 |
| carboxy | CCCS(=O)(=O)NCC(=O)O | 1.638 |
| mercapto | CCCS(=O)(=O)NCS | 1.647 |
| nitro | CCCS(=O)(=O)NC[N+](=O)[O-] | 1.646 |
| trifluoromethyl | CCCS(=O)(=O)NCC(F)(F)F | 1.640 |
| methoxy | CCCS(=O)(=O)NCOC | 1.640 |
| methylthio | CCCS(=O)(=O)NCSC | 1.641 |
| acetyl | CCCS(=O)(=O)NCC(C)=O | 1.638 |
| acetoxy | CCCS(=O)(=O)NCOC(C)=O | 1.638 |
| ethyl | CCCNS(=O)(=O)CCC | 1.637 |
| methylsulfonyl | CCCS(=O)(=O)NCS(C)(=O)=O | 1.646 |
| isopropyl | CCCS(=O)(=O)NCC(C)C | 1.637 |
| bromo | CCCS(=O)(=O)NCBr | 1.648 |
| hydroxy | CCCS(=O)(=O)NCO | 1.645 |
| H | CCCS(=O)(=O)NC | 1.643 |
| fluoro | CCCS(=O)(=O)NCF | 1.646 |
| cyano | CCCS(=O)(=O)NCC#N | 1.645 |
| methoxycarbonyl | CCCS(=O)(=O)NCC(=O)OC | 1.638 |
| methyl | CCCS(=O)(=O)NCC | 1.639 |
| dimethylamino | CCCS(=O)(=O)NCN(C)C | 1.619 |
| cyclopropyl | CCCS(=O)(=O)NCC1CC1 | 1.641 |
| chloro | CCCS(=O)(=O)NCCl | 1.646 |
| hydroxymethyl | CCCS(=O)(=O)NCCO | 1.638 |
| ethynyl | C#CCNS(=O)(=O)CCC | 1.637 |
| aminomethyl | CCCS(=O)(=O)NCCN | 1.639 |
| phenyl | CCCS(=O)(=O)NCc1ccccc1 | 1.649 |